## Conformers, calculated (isolated molecules, atoms numbered as in the SMILES, hydrogens last, ±0.1 kcal/mol)

### O=C(N[C@@H]1CCNC1)c1nn[nH]n1

{"conformer": "1", "shape": "O1-C2-N3-C4 -5°; C2-N3-C4-C5 -88°; O1-C2-C9-N10 178°", "delta_e_kcal_per_mol": 0.00}
{"conformer": "2", "shape": "O1-C2-N3-C4 5°; C2-N3-C4-C5 -161°; O1-C2-C9-N10 -179°", "delta_e_kcal_per_mol": 0.38}
{"conformer": "3", "shape": "O1-C2-N3-C4 1°; C2-N3-C4-C5 54°; O1-C2-C9-N10 -177°", "delta_e_kcal_per_mol": 1.21}
{"conformer": "4", "shape": "O1-C2-N3-C4 -7°; C2-N3-C4-C5 -84°; O1-C2-C9-N10 -2°", "delta_e_kcal_per_mol": 1.51}
{"conformer": "5", "shape": "O1-C2-N3-C4 6°; C2-N3-C4-C5 -151°; O1-C2-C9-N10 -1°", "delta_e_kcal_per_mol": 1.94}

### C=CCC(=O)OCF

{"conformer": "1", "shape": "C1-C2-C3-C4 128°; C2-C3-C4-O5 14°; C3-C4-O6-C7 -175°; C4-O6-C7-F8 84°", "delta_e_kcal_per_mol": 0.00}
{"conformer": "2", "shape": "C1-C2-C3-C4 127°; C2-C3-C4-O5 7°; C3-C4-O6-C7 178°; C4-O6-C7-F8 -84°", "delta_e_kcal_per_mol": 0.14}
{"conformer": "3", "shape": "C1-C2-C3-C4 -116°; C2-C3-C4-O5 115°; C3-C4-O6-C7 -179°; C4-O6-C7-F8 83°", "delta_e_kcal_per_mol": 0.34}
{"conformer": "4", "shape": "C1-C2-C3-C4 121°; C2-C3-C4-O5 69°; C3-C4-O6-C7 176°; C4-O6-C7-F8 -85°", "delta_e_kcal_per_mol": 0.67}
{"conformer": "5", "shape": "C1-C2-C3-C4 129°; C2-C3-C4-O5 13°; C3-C4-O6-C7 -179°; C4-O6-C7-F8 180°", "delta_e_kcal_per_mol": 1.68}